# Calculated reaction enthalpies from bond strengths (gas phase, 298.15 K, bond dissociation enthalpies in kJ/mol, from a machine-learned potential, ±2 kJ/mol)

NCOC(=O)c1cccc(N)c1 + water, O -> NCOO + Nc1cccc(C=O)c1: ΔH 343.1 kJ/mol
  broken: O-C in NCOC(=O)c1cccc(N)c1 416.1, O-H in water, O 496.4
  formed: O-O in NCOO 188.3, C-H in Nc1cccc(C=O)c1 381.1